Electron affinities of radicals, computed (gas phase, 298.15 K, ±0.6 kcal/mol)

| radical | anion | electron affinity (kcal/mol) |
| --- | --- | --- |
| COC[N]c1cccc(C(C)(C)C)c1 | COC[N-]c1cccc(C(C)(C)C)c1 | 43.3 |